Conformers (calculated, gas phase, atoms numbered as in the SMILES, hydrogens last, ±0.1 kcal/mol)

CC(=O)Oc1ccc(C=O)cn1

conformer: shape | relative energy (kcal/mol)
1: C1-C2-O4-C5 -178°; C2-O4-C5-C6 -81°; C7-C8-C9-O10 0° | 0.00
2: C1-C2-O4-C5 180°; C2-O4-C5-C6 52°; C7-C8-C9-O10 180° | 0.65
3: C1-C2-O4-C5 -33°; C2-O4-C5-C6 151°; C7-C8-C9-O10 0° | 2.48
4: C1-C2-O4-C5 32°; C2-O4-C5-C6 -150°; C7-C8-C9-O10 179° | 3.26

CS(=O)(=O)c1ccccc1C(=O)O

1: C1-S2-C5-C6 103°; C9-C10-C11-O12 -126°; C10-C11-O13-H21 -179° | 0.00
2: C1-S2-C5-C6 -120°; C9-C10-C11-O12 33°; C10-C11-O13-H21 -4°; hydrogen bond O13-H···O3 1.74 Å | 0.73
3: C1-S2-C5-C6 97°; C9-C10-C11-O12 50°; C10-C11-O13-H21 -178° | 1.20
4: C1-S2-C5-C6 105°; C9-C10-C11-O12 -109°; C10-C11-O13-H21 13° | 3.72

CC(C)c1cc(/N=C/c2cnncc2C(F)(F)F)nnn1

1: C1-C2-C4-C5 120°; C5-C6-N7-C8 -150°; N7-C8-C9-C10 6°; C13-C14-C15-F16 119° | 0.00
2: C1-C2-C4-C5 115°; C5-C6-N7-C8 152°; N7-C8-C9-C10 -3°; C13-C14-C15-F16 120° | 0.01
3: C1-C2-C4-C5 -105°; C5-C6-N7-C8 155°; N7-C8-C9-C10 1°; C13-C14-C15-F16 0° | 0.26
4: C1-C2-C4-C5 -63°; C5-C6-N7-C8 154°; N7-C8-C9-C10 -2°; C13-C14-C15-F16 121° | 0.47

CC(C)c1cc(/N=C\c2cnncc2C(F)(F)F)nnn1

1: C1-C2-C4-C5 120°; C5-C6-N7-C8 -135°; N7-C8-C9-C10 49°; C13-C14-C15-F16 -132° | 0.00
2: C1-C2-C4-C5 125°; C5-C6-N7-C8 130°; N7-C8-C9-C10 94°; C13-C14-C15-F16 9° | 0.48
3: C1-C2-C4-C5 115°; C5-C6-N7-C8 122°; N7-C8-C9-C10 88°; C13-C14-C15-F16 130° | 0.49
4: C1-C2-C4-C5 118°; C5-C6-N7-C8 116°; N7-C8-C9-C10 82°; C13-C14-C15-F16 8° | 0.55

F[C@@H]1C[C@@H]2S[C@@H](OCc3cccc4cnoc34)CC[C@H]12

1: S5-C6-O7-C8 -67°; C6-O7-C8-C9 178°; O7-C8-C9-C10 -2° | 0.00
2: S5-C6-O7-C8 -68°; C6-O7-C8-C9 -175°; O7-C8-C9-C10 -108° | 0.42
3: S5-C6-O7-C8 -69°; C6-O7-C8-C9 -179°; O7-C8-C9-C10 -107° | 0.44
4: S5-C6-O7-C8 -61°; C6-O7-C8-C9 100°; O7-C8-C9-C10 51° | 0.66
5: S5-C6-O7-C8 -86°; C6-O7-C8-C9 73°; O7-C8-C9-C10 -120° | 1.26

F[C@@H]1C[C@@H]2S[C@H](OCc3cccc4cnoc34)CC[C@@H]12

1: S5-C6-O7-C8 68°; C6-O7-C8-C9 -169°; O7-C8-C9-C10 9° | 0.00
2: S5-C6-O7-C8 68°; C6-O7-C8-C9 177°; O7-C8-C9-C10 4° | 0.03
3: S5-C6-O7-C8 66°; C6-O7-C8-C9 180°; O7-C8-C9-C10 -4° | 0.05
4: S5-C6-O7-C8 64°; C6-O7-C8-C9 57°; O7-C8-C9-C10 -111°; C3 on C4 equatorial; O7 on C6 equatorial; C2 on C20 equatorial | 0.06
5: S5-C6-O7-C8 64°; C6-O7-C8-C9 58°; O7-C8-C9-C10 -109°; C3 on C4 equatorial; O7 on C6 equatorial; C2 on C20 equatorial | 0.07